Computed bond strengths (gas phase, 298.15 K, from a machine-learned potential, ±0.02 eV)

CCNc1nc(C(C)=O)nc2cnccc12:

bond  radicals formed                       bond dissociation enthalpy (eV)
C-H   CCNc1nc(C(C)=O)nc2cnc[c]c12 + [H]     4.824
C-H   CCNc1nc(C(C)=O)nc2cn[c]cc12 + [H]     4.720
C-H   CCNc1nc(C(C)=O)nc2[c]nccc12 + [H]     4.692
C-N   CC[NH] + CC(=O)c1n[c]c2ccncc2n1       4.619
C-H   [CH2]CNc1nc(C(C)=O)nc2cnccc12 + [H]   4.442
N-H   CC[N]c1nc(C(C)=O)nc2cnccc12 + [H]     4.259
C-H   [CH2]C(=O)c1nc(NCC)c2ccncc2n1 + [H]   4.139
C-C   CCNc1n[c]nc2cnccc12 + C[C]=O          3.981
C-H   C[CH]Nc1nc(C(C)=O)nc2cnccc12 + [H]    3.979
C-C   CCNc1nc([C]=O)nc2cnccc12 + [CH3]      3.771
C-N   [CH2]C + CC(=O)c1nc([NH])c2ccncc2n1   3.662
C-C   [CH3] + [CH2]Nc1nc(C(C)=O)nc2cnccc12  3.598

BCCl:

bond  radicals formed  bond dissociation enthalpy (eV)
B-H   [BH]CCl + [H]    4.568
C-B   [BH2] + [CH2]Cl  4.428
C-H   B[CH]Cl + [H]    3.755
C-Cl  B[CH2] + [Cl]    3.291

CC(=O)C1CC(CN)CCC1=O:

bond  radicals formed                    bond dissociation enthalpy (eV)
N-H   CC(=O)C1CC(C[NH])CCC1=O + [H]      4.301
C-H   CC(=O)C1CC(CN)[CH]CC1=O + [H]      4.290
C-H   CC(=O)C1[CH]C(CN)CCC1=O + [H]      4.279
C-H   CC(=O)C1C[C](CN)CCC1=O + [H]       4.201
C-H   [CH2]C(=O)C1CC(CN)CCC1=O + [H]     4.155
C-H   CC(=O)C1CC([CH]N)CCC1=O + [H]      3.981
C-H   CC(=O)C1CC(CN)C[CH]C1=O + [H]      3.925
C-H   CC(=O)[C]1CC(CN)CCC1=O + [H]       3.794
C-C   [CH3] + NCC1CCC(=O)C([C]=O)C1      3.749
C-N   [CH2]C1CCC(=O)C(C(C)=O)C1 + [NH2]  3.729
C-C   CC(=O)C1C[CH]CCC1=O + [CH2]N       3.553
C-C   C[C]=O + NCC1C[CH]C(=O)CC1         3.205